Electron affinities of radicals (computed, gas phase, 298.15 K, ±2 kJ/mol)

| radical | anion | electron affinity (kJ/mol) |
| --- | --- | --- |
| [CH2]S(=O)(=O)c1cnc(C(C)C)cn1 | [CH2-]S(=O)(=O)c1cnc(C(C)C)cn1 | 247.3 |
| [CH2]C(=O)NC[SiH2]OC(C)=O | [CH2-]C(=O)NC[SiH2]OC(C)=O | 171.6 |
| CCCS[CH]C(=O)OC | CCCS[CH-]C(=O)OC | 172.7 |
| Cc1nc([O])co1 | Cc1nc([O-])co1 | 184.4 |
| C1CCC2C3=C(N=N[N]3)C(OCc3nnon3)SC2C1 | C1CCC2c3[n-]nnc3C(OCc3nnon3)SC2C1 | 373.2 |